Effects of one substituent (calculated, isolated molecules, 298.15 K, ±2 kJ/mol)

Bond dissociation enthalpy:

substituent	molecule	product	bond dissociation enthalpy (kJ/mol)
H	CNS(=O)(=O)c1cccc(NC(C)=O)c1	C[N]S(=O)(=O)c1cccc(NC(C)=O)c1 + [H]	422
dimethylamino	CC(=O)Nc1cccc(S(=O)(=O)NCN(C)C)c1	CC(=O)Nc1cccc(S(=O)(=O)[N]CN(C)C)c1 + [H]	422
isopropyl	CC(=O)Nc1cccc(S(=O)(=O)NCC(C)C)c1	CC(=O)Nc1cccc(S(=O)(=O)[N]CC(C)C)c1 + [H]	422
methyl	CCNS(=O)(=O)c1cccc(NC(C)=O)c1	CC[N]S(=O)(=O)c1cccc(NC(C)=O)c1 + [H]	425
amino	CC(=O)Nc1cccc(S(=O)(=O)NCN)c1	CC(=O)Nc1cccc(S(=O)(=O)[N]CN)c1 + [H]	428
ethynyl	C#CCNS(=O)(=O)c1cccc(NC(C)=O)c1	C#CC[N]S(=O)(=O)c1cccc(NC(C)=O)c1 + [H]	429
methoxy	COCNS(=O)(=O)c1cccc(NC(C)=O)c1	COC[N]S(=O)(=O)c1cccc(NC(C)=O)c1 + [H]	429
cyano	CC(=O)Nc1cccc(S(=O)(=O)NCC#N)c1	CC(=O)Nc1cccc(S(=O)(=O)[N]CC#N)c1 + [H]	432
aminomethyl	CC(=O)Nc1cccc(S(=O)(=O)NCCN)c1	CC(=O)Nc1cccc(S(=O)(=O)[N]CCN)c1 + [H]	434
formyl	CC(=O)Nc1cccc(S(=O)(=O)NCC=O)c1	CC(=O)Nc1cccc(S(=O)(=O)[N]CC=O)c1 + [H]	437
bromo	CC(=O)Nc1cccc(S(=O)(=O)NCBr)c1	CC(=O)Nc1cccc(S(=O)(=O)[N]CBr)c1 + [H]	439
nitro	CC(=O)Nc1cccc(S(=O)(=O)NC[N+](=O)[O-])c1	CC(=O)Nc1cccc(S(=O)(=O)[N]C[N+](=O)[O-])c1 + [H]	448

substituent	molecule	product	bond dissociation enthalpy (kJ/mol)
vinyl	C=CN1CCC(C#N)CC1	C=CN1[CH]CC(C#N)CC1 + [H]	381
isopropyl	CC(C)N1CCC(C#N)CC1	CC(C)N1[CH]CC(C#N)CC1 + [H]	382
hydroxymethyl	N#CC1CCN(CO)CC1	N#CC1C[CH]N(CO)CC1 + [H]	383
dimethylamino	CN(C)N1CCC(C#N)CC1	CN(C)N1[CH]CC(C#N)CC1 + [H]	386
ethyl	CCN1CCC(C#N)CC1	CCN1[CH]CC(C#N)CC1 + [H]	387
methoxycarbonyl	COC(=O)N1CCC(C#N)CC1	COC(=O)N1[CH]CC(C#N)CC1 + [H]	391
ethynyl	C#CN1CCC(C#N)CC1	C#CN1[CH]CC(C#N)CC1 + [H]	391
methoxy	CON1CCC(C#N)CC1	CON1[CH]CC(C#N)CC1 + [H]	398
hydroxy	N#CC1CCN(O)CC1	N#CC1C[CH]N(O)CC1 + [H]	398
chloro	N#CC1CCN(Cl)CC1	N#CC1C[CH]N(Cl)CC1 + [H]	400
cyano	N#CC1CCN(C#N)CC1	N#CC1C[CH]N(C#N)CC1 + [H]	400
fluoro	N#CC1CCN(F)CC1	N#CC1C[CH]N(F)CC1 + [H]	404

Deprotonation enthalpy:

substituent	molecule	product	deprotonation enthalpy (kJ/mol)
nitro	COC(=O)CC#CC[N+](=O)[O-]	COC(=O)CC#C[CH-][N+](=O)[O-]	1421
formyl	COC(=O)CC#CCC=O	COC(=O)CC#C[CH-]C=O	1445
cyano	COC(=O)CC#CCC#N	COC(=O)CC#C[CH-]C#N	1457
carboxy	COC(=O)CC#CCC(=O)O	COC(=O)CC#C[CH-]C(=O)O	1458
acetyl	COC(=O)CC#CCC(C)=O	COC(=O)CC#C[CH-]C(C)=O	1462
methylsulfonyl	COC(=O)CC#CCS(C)(=O)=O	COC(=O)CC#C[CH-]S(C)(=O)=O	1470
carbamoyl	COC(=O)CC#CCC(N)=O	COC(=O)CC#C[CH-]C(N)=O	1492